Bond dissociation enthalpy by substituent (calculated, gas phase, 298.15 K, from a machine-learned potential, ±0.02 eV)

substituent	molecule	product	bond dissociation enthalpy (eV)
ethynyl	C#Cc1cc(N(C)C)[nH]n1	C#CC1=N[N]C(N(C)C)=C1 + [H]	3.717
hydroxy	CN(C)c1cc(O)n[nH]1	CN(C)C1=CC(O)=N[N]1 + [H]	3.637
formyl	CN(C)c1cc(C=O)n[nH]1	CN(C)C1=CC(C=O)=N[N]1 + [H]	3.786
acetamido	CC(=O)Nc1cc(N(C)C)[nH]n1	CC(=O)NC1=N[N]C(N(C)C)=C1 + [H]	3.599
methoxycarbonyl	COC(=O)c1cc(N(C)C)[nH]n1	COC(=O)C1=N[N]C(N(C)C)=C1 + [H]	3.779
methylthio	CSc1cc(N(C)C)[nH]n1	CSC1=N[N]C(N(C)C)=C1 + [H]	3.660
isopropyl	CC(C)c1cc(N(C)C)[nH]n1	CC(C)C1=N[N]C(N(C)C)=C1 + [H]	3.735
benzyl	CN(C)c1cc(Cc2ccccc2)n[nH]1	CN(C)C1=CC(Cc2ccccc2)=N[N]1 + [H]	3.738
tert-butyl	CN(C)c1cc(C(C)(C)C)n[nH]1	CN(C)C1=CC(C(C)(C)C)=N[N]1 + [H]	3.716
nitro	CN(C)c1cc([N+](=O)[O-])n[nH]1	CN(C)C1=CC([N+](=O)[O-])=N[N]1 + [H]	3.798
amino	CN(C)c1cc(N)n[nH]1	CN(C)C1=CC(N)=N[N]1 + [H]	3.559
H	CN(C)c1ccn[nH]1	CN(C)C1=CC=N[N]1 + [H]	3.780
trifluoromethyl	CN(C)c1cc(C(F)(F)F)n[nH]1	CN(C)C1=CC(C(F)(F)F)=N[N]1 + [H]	3.785
carbamoyl	CN(C)c1cc(C(N)=O)n[nH]1	CN(C)C1=CC(C(N)=O)=N[N]1 + [H]	3.729
cyano	CN(C)c1cc(C#N)n[nH]1	CN(C)C1=CC(C#N)=N[N]1 + [H]	3.760
carboxy	CN(C)c1cc(C(=O)O)n[nH]1	CN(C)C1=CC(C(=O)O)=N[N]1 + [H]	3.745
bromo	CN(C)c1cc(Br)n[nH]1	CN(C)C1=CC(Br)=N[N]1 + [H]	3.740
vinyl	C=Cc1cc(N(C)C)[nH]n1	C=CC1=N[N]C(N(C)C)=C1 + [H]	3.707
methoxy	COc1cc(N(C)C)[nH]n1	COC1=N[N]C(N(C)C)=C1 + [H]	3.677
acetyl	CC(=O)c1cc(N(C)C)[nH]n1	CC(=O)C1=N[N]C(N(C)C)=C1 + [H]	3.771